Conformers, calculated (gas phase, atoms numbered as in the SMILES, hydrogens last, machine-learned potential, ±0.1 kcal/mol)

NN[C@@]12CC[C@@H]1CN[C@@H](/N=N/[C@H]1CS[C@H]3CC[C@@H]13)C2:

{"conformer": "1", "shape": "H20-N1-N2-C3 -34°; N1-N2-C3-C4 -59°; N8-C9-N10-N11 -113°; N10-N11-C12-C13 126°; N2 on C3 axial; C4 on C3 axial; C5 on C6 axial; N10 on C9 axial", "delta_e_kcal_per_mol": 0.00}
{"conformer": "2", "shape": "H20-N1-N2-C3 157°; N1-N2-C3-C4 63°; N8-C9-N10-N11 -166°; N10-N11-C12-C13 104°; N2 on C3 axial; C4 on C3 axial; C5 on C6 axial; N10 on C9 axial", "delta_e_kcal_per_mol": 0.71}
{"conformer": "3", "shape": "H20-N1-N2-C3 -151°; N1-N2-C3-C4 -159°; N8-C9-N10-N11 -3°; N10-N11-C12-C13 129°", "delta_e_kcal_per_mol": 2.21}
{"conformer": "4", "shape": "H20-N1-N2-C3 32°; N1-N2-C3-C4 75°; N8-C9-N10-N11 -6°; N10-N11-C12-C13 120°", "delta_e_kcal_per_mol": 2.29}
{"conformer": "5", "shape": "H20-N1-N2-C3 -152°; N1-N2-C3-C4 75°; N8-C9-N10-N11 -124°; N10-N11-C12-C13 125°", "delta_e_kcal_per_mol": 2.62}

NN[C@@]12CCC[C@@]13[C@@H](NC2)N[C@@H](Cl)[C@@H]3CNc1nnn[nH]1:

{"conformer": "1", "shape": "H22-N1-N2-C3 92°; N1-N2-C3-C4 73°; C12-C14-C15-N16 -47°; C14-C15-N16-C17 -159°; C15-N16-C17-N18 -11°", "delta_e_kcal_per_mol": 0.00}
{"conformer": "2", "shape": "H22-N1-N2-C3 -151°; N1-N2-C3-C4 71°; C12-C14-C15-N16 66°; C14-C15-N16-C17 70°; C15-N16-C17-N18 19°", "delta_e_kcal_per_mol": 0.74}
{"conformer": "3", "shape": "H22-N1-N2-C3 -90°; N1-N2-C3-C4 71°; C12-C14-C15-N16 70°; C14-C15-N16-C17 -171°; C15-N16-C17-N18 -12°", "delta_e_kcal_per_mol": 1.61}
{"conformer": "4", "shape": "H22-N1-N2-C3 98°; N1-N2-C3-C4 -179°; C12-C14-C15-N16 61°; C14-C15-N16-C17 175°; C15-N16-C17-N18 10°; hydrogen bond N1-H···N9 2.10 Å", "delta_e_kcal_per_mol": 2.24}
{"conformer": "5", "shape": "H22-N1-N2-C3 -29°; N1-N2-C3-C4 68°; C12-C14-C15-N16 79°; C14-C15-N16-C17 73°; C15-N16-C17-N18 16°", "delta_e_kcal_per_mol": 2.41}

NN[C@@]12CCC[C@]13[C@@H](NC2)N[C@@H](Cl)[C@@H]3CNc1nnn[nH]1:

{"conformer": "1", "shape": "H22-N1-N2-C3 -33°; N1-N2-C3-C4 61°; C12-C14-C15-N16 -76°; C14-C15-N16-C17 81°; C15-N16-C17-N18 6°", "delta_e_kcal_per_mol": 0.00}
{"conformer": "2", "shape": "H22-N1-N2-C3 -160°; N1-N2-C3-C4 -44°; C12-C14-C15-N16 -70°; C14-C15-N16-C17 161°; C15-N16-C17-N18 -15°", "delta_e_kcal_per_mol": 1.03}
{"conformer": "3", "shape": "H22-N1-N2-C3 -158°; N1-N2-C3-C4 -40°; C12-C14-C15-N16 -67°; C14-C15-N16-C17 -177°; C15-N16-C17-N18 121°", "delta_e_kcal_per_mol": 1.12}
{"conformer": "4", "shape": "H22-N1-N2-C3 85°; N1-N2-C3-C4 -39°; C12-C14-C15-N16 -66°; C14-C15-N16-C17 -177°; C15-N16-C17-N18 125°", "delta_e_kcal_per_mol": 2.29}
{"conformer": "5", "shape": "H22-N1-N2-C3 89°; N1-N2-C3-C4 63°; C12-C14-C15-N16 57°; C14-C15-N16-C17 175°; C15-N16-C17-N18 -156°", "delta_e_kcal_per_mol": 4.77}